## Bond strengths, computed (gas phase, 298.15 K, machine-learned potential, ±1.9 kJ/mol)

### NCN=CCC(=O)O

| bond | radicals formed | bond dissociation enthalpy (kJ/mol) |
| --- | --- | --- |
| O-H | NCN=CCC([O])=O + hydrogen atom ([H]) | 462 |
| C-O | NCN=CC[C]=O + hydroxyl radical ([OH]) | 458 |
| N-H | [NH]CN=CCC(=O)O + hydrogen atom ([H]) | 425 |
| C-H | NCN=[C]CC(=O)O + hydrogen atom ([H]) | 410 |
| C-H | NCN=C[CH]C(=O)O + hydrogen atom ([H]) | 358 |
| C-C | [CH]=NCN + [CH2]C(=O)O | 358 |
| C-C | [CH2]C=NCN + O=[C]O | 339 |
| C-H | N[CH]N=CCC(=O)O + hydrogen atom ([H]) | 324 |
| C-N | amino radical ([NH2]) + [CH2]N=CCC(=O)O | 323 |
| C-N | [CH2]N + [N]=CCC(=O)O | 300 |

### O=C(O)C=NCC1CO1

| bond | radicals formed | bond dissociation enthalpy (kJ/mol) |
| --- | --- | --- |
| O-H | [O]C(=O)C=NCC1CO1 + hydrogen atom ([H]) | 472 |
| C-O | O=[C]C=NCC1CO1 + hydroxyl radical ([OH]) | 467 |
| C-H | O=C(O)C=NCC1[CH]O1 + hydrogen atom ([H]) | 435 |
| C-H | O=C(O)C=NC[C]1CO1 + hydrogen atom ([H]) | 432 |
| C-H | O=C(O)[C]=NCC1CO1 + hydrogen atom ([H]) | 420 |
| C-C | O=[C]O + [CH]=NCC1CO1 | 381 |
| C-H | O=C(O)C=N[CH]C1CO1 + hydrogen atom ([H]) | 345 |
| C-C | [CH2]N=CC(=O)O + [CH]1CO1 | 342 |
| C-N | [N]=CC(=O)O + [CH2]C1CO1 | 320 |

### O=C(O)CC=NCBr

| bond | radicals formed | bond dissociation enthalpy (kJ/mol) |
| --- | --- | --- |
| O-H | [O]C(=O)CC=NCBr + hydrogen atom ([H]) | 464 |
| C-O | O=[C]CC=NCBr + hydroxyl radical ([OH]) | 459 |
| C-H | O=C(O)C[C]=NCBr + hydrogen atom ([H]) | 417 |
| C-C | [CH2]C(=O)O + [CH]=NCBr | 365 |
| C-H | O=C(O)CC=N[CH]Br + hydrogen atom ([H]) | 363 |
| C-H | O=C(O)[CH]C=NCBr + hydrogen atom ([H]) | 361 |
| C-C | O=[C]O + [CH2]C=NCBr | 335 |
| C-N | [N]=CCC(=O)O + [CH2]Br | 312 |
| C-Br | [CH2]N=CCC(=O)O + bromine atom ([Br]) | 242 |